Calculated conformers of C[Si](C)(C)[C@@H]1CO[C@@H](/C=N/O)C1 (gas phase, atoms numbered as in the SMILES, hydrogens last, ±0.1 kcal/mol)

conformer: shape | ΔE (kcal/mol)
- 1: C1-Si2-C5-C6 62°; O7-C8-C9-N10 138°; C9-N10-O11-H27 -180° | 0.00
- 2: C1-Si2-C5-C6 178°; O7-C8-C9-N10 -122°; C9-N10-O11-H27 -179° | 0.02
- 3: C1-Si2-C5-C6 -178°; O7-C8-C9-N10 -125°; C9-N10-O11-H27 -178° | 0.93